Isomers (calculated, gas phase, 298.15 K, ±0.5 kcal/mol):

C7H12N2O3:

isomer	enthalpy above the lowest of these (kcal/mol)
COC(=O)C/N=C/CNC(C)=O	18.2
COC(=O)C/C=N/CNC(C)=O	16.5
CC(=O)NC/N=C/COC(C)=O	14.8
CC(=O)NC/C=N/COC(C)=O	12.1
C=C[C@@H](CO)C(=O)NCC(N)=O	9.6
C/N=C(/CCC(=O)O)NC(C)=O	0.0

C9H8O2S:

isomer	enthalpy above the lowest of these (kcal/mol)
C#Cc1ccccc1S(C)(=O)=O	45.6
CC#Cc1ccc(OC(C)=O)s1	36.3
O=C(O)C=C=CCc1cccs1	26.6
COc1ccc(-c2cccs2)o1	25.8
O=C(O)CC=C=Cc1cccs1	24.6
COc1ccc2cc(S)oc2c1	16.5
OCc1ccc2cc(S)oc2c1	9.4
CSc1cc2ccc(O)cc2o1	6.3
CSc1ccc2cc(O)oc2c1	5.7
O=Cc1cccc(C(=O)CS)c1	4.0
CC(=O)c1cccc(C=O)c1S	3.7
O=C(S)C(=O)Cc1ccccc1	0.0

C6H7NOS:

isomer	enthalpy above the lowest of these (kcal/mol)
C[S@@](=O)C=C=CCC#N	58.5
C#C[C@@](O)(C#N)CSC	51.7
C#CCC[C@@](O)(S)C#N	45.4
CC#C[C@@](O)(C#N)CS	43.3
C[S@@](=O)/C=C/C=C/C#N	39.8
N#CC/C=C/C(=O)CS	14.8
N#CCCC(=O)/C=C\S	8.9
O[C@@H](S)c1ccncc1	0.0

C11H16N8O2S:

isomer	enthalpy above the lowest of these (kcal/mol)
CSc1nnn([C@@H](O)c2ncn(CC(=O)[C@@H]3CCCN3)n2)n1	1.8
CSc1nnn([C@@H](O)c2ncn(CC(=O)[C@H]3CCCN3)n2)n1	0.0